## Reaction enthalpies from bond strengths (calculated, gas phase, 298.15 K, bond dissociation enthalpies in kJ/mol, ±2 kJ/mol)

CS(=O)(=O)c1cnc(N)cn1 + Cl → CS(=O)(=O)c1cnc(N)c(Cl)n1 + [H][H]
Broken: C-H in CS(=O)(=O)c1cnc(N)cn1 445.9, Cl-H in Cl 431.1
Formed: C-Cl in CS(=O)(=O)c1cnc(N)c(Cl)n1 387.3, H-H in [H][H] 435.4
ΔH = 877.0 - 822.7 = 54.3 kJ/mol

CSc1cnc(C)cn1 + [H][H] → C + CSc1cnccn1
Broken: C-C in CSc1cnc(C)cn1 425.1, H-H in [H][H] 435.4
Formed: C-H in C 438.0, C-H in CSc1cnccn1 455.7
ΔH = 860.5 - 893.7 = -33.2 kJ/mol